Bonds broken and formed, calculated (gas phase, 298.15 K, bond dissociation enthalpies in kJ/mol, ±2 kJ/mol)

O=CCC1CCC1 + OO (hydrogen peroxide) → O (water) + O=CCC1CC(O)C1; broken H-C in O=CCC1CCC1 418.6, O-O in OO (hydrogen peroxide) 209.5; formed H-O in O (water) 496.4, C-O in O=CCC1CC(O)C1 407.8; ΔH 628.1 - 904.2 = -276.1 kJ/mol

Nc1nc(O)ns1 + O (water) → NO (hydroxylamine) + Oc1ncsn1; broken N-C in Nc1nc(O)ns1 460.1, O-H in O (water) 496.4; formed N-O in NO (hydroxylamine) 265.9, C-H in Oc1ncsn1 473.1; ΔH 956.5 - 739.0 = 217.5 kJ/mol

C#Cc1cc(SC)on1 + F (hydrogen fluoride) → C#CF (fluoroacetylene) + CSc1ccno1; broken C-C in C#Cc1cc(SC)on1 590.6, F-H in F (hydrogen fluoride) 570.3; formed C-F in C#CF (fluoroacetylene) 542.4, C-H in CSc1ccno1 487.2; ΔH 1160.9 - 1029.6 = 131.3 kJ/mol

C=CC(C=O)OC(C)=N + ClCl (chlorine) → C=CC(C=O)OC(=N)CCl + Cl (hydrogen chloride); broken C-H in C=CC(C=O)OC(C)=N 403.2, Cl-Cl in ClCl (chlorine) 242.0; formed C-Cl in C=CC(C=O)OC(=N)CCl 319.7, H-Cl in Cl (hydrogen chloride) 431.1; ΔH 645.2 - 750.8 = -105.6 kJ/mol